# Heats of reaction, calculated (gas phase, 298.15 K, ±0.8 kcal/mol)

reaction,type,ΔH (kcal/mol),Gibbs energy of reaction (kcal/mol),log10 K
CN(C)c1ccccc1N + ClCl = CN(C)c1c(N)cccc1Cl + Cl,chlorination of the aromatic ring,-26.9,-27.0,19.8
CN(C)c1ccccc1N + ClCl = CN(CCl)c1ccccc1N + Cl,chlorination of a saturated carbon,-33.4,-33.1,24.3
CN(C)c1ccccc1N + ClCl = CN(C)c1cc(Cl)ccc1N + Cl,chlorination of the aromatic ring,-29.5,-29.1,21.3
CN(C)c1ccccc1N + O[N+](=O)[O-] = CN(C)c1cccc([N+](=O)[O-])c1N + O,nitration of the aromatic ring with nitric acid,-32.6,-30.9,22.6
CN(C)c1ccccc1N(C)C + ClCl = CN(C)c1ccc(Cl)cc1N(C)C + Cl,chlorination of the aromatic ring,-29.9,-29.9,21.9
CN(C)c1ccccc1N(C)C + ClCl = CN(C)c1ccccc1N(C)CCl + Cl,chlorination of a saturated carbon,-34.2,-34.2,25.0
CN(C)c1ccccc1N(C)C + O[N+](=O)[O-] = CN(C)c1cccc([N+](=O)[O-])c1N(C)C + O,nitration of the aromatic ring with nitric acid,-25.3,-24.6,18.1
CN(C)c1ccccc1N(C)C + ClCl = CN(C)c1cccc(Cl)c1N(C)C + Cl,chlorination of the aromatic ring,-24.9,-25.2,18.5
CN(C)c1ccccc1O + ClCl = CN(CCl)c1ccccc1O + Cl,chlorination of a saturated carbon,-32.6,-32.1,23.5
CN(C)c1ccccc1O + ClCl = CN(C)c1ccc(Cl)cc1O + Cl,chlorination of the aromatic ring,-29.3,-29.0,21.2
CN(C)c1ccccc1O + ClCl = CN(C)c1cccc(Cl)c1O + Cl,chlorination of the aromatic ring,-27.8,-27.4,20.1
CN(C)c1ccccc1O + O[N+](=O)[O-] = CN(C)c1ccc([N+](=O)[O-])cc1O + O,nitration of the aromatic ring with nitric acid,-30.9,-29.5,21.6
CN(C)c1ccccc1S + O[N+](=O)[O-] = CN(C)c1cccc([N+](=O)[O-])c1S + O,nitration of the aromatic ring with nitric acid,-25.8,-24.4,17.9
CN(C)c1ccccc1S + ClCl = CN(C)c1cc(Cl)ccc1S + Cl,chlorination of the aromatic ring,-29.4,-29.0,21.2
CN(C)c1ccccc1S + O[N+](=O)[O-] = CN(C)c1cc([N+](=O)[O-])ccc1S + O,nitration of the aromatic ring with nitric acid,-31.4,-30.0,22.0
CN(C)c1ccccc1S + ClCl = CN(C)c1cccc(Cl)c1S + Cl,chlorination of the aromatic ring,-29.1,-28.4,20.8
CN(C)c1ccccc1[N+](=O)[O-] + ClCl = CN(C)c1cccc(Cl)c1[N+](=O)[O-] + Cl,chlorination of the aromatic ring,-25.3,-25.0,18.3
CN(C)c1ccccc1[N+](=O)[O-] + O[N+](=O)[O-] = CN(C)c1c([N+](=O)[O-])cccc1[N+](=O)[O-] + O,nitration of the aromatic ring with nitric acid,-22.4,-21.3,15.6
CN(C)c1ccccc1[N+](=O)[O-] + ClCl = CN(C)c1cc(Cl)ccc1[N+](=O)[O-] + Cl,chlorination of the aromatic ring,-29.2,-28.7,21.1
CN(C)c1ccccc1[N+](=O)[O-] + ClCl = CN(CCl)c1ccccc1[N+](=O)[O-] + Cl,chlorination of a saturated carbon,-32.9,-32.3,23.7
COC(=O)c1ccccc1C + ClCl = COC(=O)c1ccc(Cl)cc1C + Cl,chlorination of the aromatic ring,-29.6,-29.2,21.4
COC(=O)c1ccccc1C + ClCl = COC(=O)c1cccc(Cl)c1C + Cl,chlorination of the aromatic ring,-28.0,-28.0,20.5
COC(=O)c1ccccc1C + O[N+](=O)[O-] = COC(=O)c1cccc([N+](=O)[O-])c1C + O,nitration of the aromatic ring with nitric acid,-25.9,-24.5,17.9
COC(=O)c1ccccc1C + O = CO + Cc1ccccc1C(=O)O,hydrolysis of the C(=O)-O bond,4.7,3.5,-2.6
COC(=O)c1ccccc1C(=O)OC + ClCl = COC(=O)c1cccc(Cl)c1C(=O)OC + Cl,chlorination of the aromatic ring,-27.3,-27.0,19.8
COC(=O)c1ccccc1C(=O)OC + O[N+](=O)[O-] = COC(=O)c1cccc([N+](=O)[O-])c1C(=O)OC + O,nitration of the aromatic ring with nitric acid,-25.6,-24.1,17.6
COC(=O)c1ccccc1C(=O)OC + O = CO + COC(=O)c1ccccc1C(=O)O,hydrolysis of the C(=O)-O bond,5.3,3.8,-2.8
COC(=O)c1ccccc1C(=O)OC + C = COC(=O)c1ccccc1C + COC=O,exchange of groups with methane,5.6,3.2,-2.4
COC(=O)c1ccccc1C(F)(F)F + C = COC=O + Cc1ccccc1C(F)(F)F,exchange of groups with methane,4.3,1.8,-1.3
COC(=O)c1ccccc1C(F)(F)F + O[N+](=O)[O-] = COC(=O)c1cc([N+](=O)[O-])ccc1C(F)(F)F + O,nitration of the aromatic ring with nitric acid,-27.6,-26.2,19.2
COC(=O)c1ccccc1C(F)(F)F + O = CO + O=C(O)c1ccccc1C(F)(F)F,hydrolysis of the C(=O)-O bond,5.8,4.7,-3.5
COC(=O)c1ccccc1C(F)(F)F + C = COC(=O)c1ccccc1C + FC(F)F,exchange of groups with methane,1.1,-0.8,0.6